Geometry (computed, isolated molecules, Å, at the energy minimum)

24
C8H14OS
H -2.0459 -1.8676 -0.3349
H 0.6617 -0.8172 -1.0412
H 1.3015 -2.0073 1.4827
S -1.6527 0.8323 -1.1718
H -0.8622 -1.6071 2.4697
H 0.3101 1.2960 -2.4840
H 2.6223 1.7693 0.2659
C 1.8219 1.2657 -0.2732
C -0.9629 -0.0878 0.2170
H -0.6933 2.7039 -2.1791
C -0.9020 -2.0884 1.4915
H -0.9122 0.5682 1.0885
H -1.2280 -3.1160 1.6401
C 0.7355 2.2803 -0.6200
H 1.2588 3.1631 -0.9974
H -2.7731 -1.0131 1.0290
O 1.4415 0.1975 0.5685
H 2.2413 0.8654 -1.2063
C 0.4535 -0.6572 0.0229
H 0.5838 -2.8167 0.0946
C -1.8273 -1.2956 0.5698
H 0.2048 2.5890 0.2816
C -0.2370 1.8339 -1.7084
C 0.4598 -1.9906 0.7944

Structure: C1CO[C@H]2CCC[C@@H]2SC1

25
C9H12N2O2
O -0.5364 -2.4458 2.6669
C 1.1193 -1.5138 -1.8042
H 0.8661 2.7430 -1.1041
H -0.9135 0.5985 1.9943
H 1.8660 -1.9613 2.1252
C -0.1277 -1.3179 2.5122
H 1.5523 -2.8511 -0.1697
H -1.9177 1.8057 -3.0738
H -1.9325 0.5036 -1.8688
N 0.7918 -0.2790 -2.1992
H 1.2330 -2.2535 -2.5859
C 0.2422 2.0219 -1.6266
C 1.2661 -1.0752 1.9345
H -3.0138 1.8992 -1.6743
N 0.8237 0.4140 0.0800
H -0.4840 0.4144 3.6841
C 0.6565 0.6271 -1.2296
C -2.0305 1.5830 -2.0090
C -0.9391 -0.0965 2.8340
C 1.2997 -1.8466 -0.4741
H 1.7165 -0.1993 2.3984
H -1.9580 -0.3786 3.0786
H 0.3656 2.1316 -2.7071
C 1.1410 -0.8250 0.4589
O -1.0866 2.3017 -1.2407

Structure: COCc1nccc(CC(C)=O)n1

29
C9H16NO2P
C -3.6832 -0.8335 -0.5251
H -4.7674 -0.9242 -0.4587
H -1.2330 -0.6334 -3.2551
C 1.3600 0.6115 0.2277
N -0.5593 0.0145 -1.5194
C -0.0713 0.8764 0.6051
H 1.7226 0.4189 3.4740
H 2.0394 -0.9445 2.3828
H 3.9268 -0.2490 0.5448
H -3.2452 -1.8300 -0.5618
H 4.4488 -0.6019 2.9616
H 2.1769 2.0078 1.6390
H -3.3206 -0.3077 0.3531
C 2.3014 0.9624 1.3557
C 3.8466 0.2557 2.6719
H -3.6265 -2.0195 -3.1853
C 3.7996 0.6327 1.1745
H 1.4567 -0.4394 -0.0506
O -0.4412 1.3365 1.6469
C -1.5451 -0.2280 -2.2967
C 2.3121 0.0843 2.6254
H -5.0588 -0.9789 -3.2668
P -3.3113 0.1459 -2.0335
H 4.4577 1.4224 0.8182
H 1.5863 1.1740 -0.6801
O -1.0484 0.5694 -0.3106
C -3.9710 -0.9939 -3.3164
H 4.1276 1.1110 3.2840
H -3.6800 -0.6395 -4.3045

Structure: CP(C)/C=N\OC(=O)CC1CCC1

18
C4H6F4O3S
O -1.5976 -2.2134 -1.6860
C 1.1147 -0.4371 0.5467
C 1.3362 1.8101 1.1460
S -0.8498 -1.0401 -1.3565
H -2.5589 0.4071 -1.8380
C 0.0411 -1.4230 0.1782
O 0.4964 0.8335 0.7630
F 1.9146 1.5454 2.3202
H 0.4980 -2.3908 -0.0406
O 0.1439 -0.5288 -2.2536
H -2.6355 -0.1325 -0.1372
C -1.9879 0.2323 -0.9284
F 2.3188 2.0074 0.2663
H 1.8326 -0.3732 -0.2690
H -1.4430 1.1197 -0.6285
F -0.8661 -1.5695 1.1948
F 0.6404 2.9239 1.2606
H 1.6022 -0.7708 1.4624

Structure: CS(=O)(=O)[C@H](F)COC(F)(F)F

27
C10H14N2O
C -0.5511 -0.9165 0.7270
H -0.8924 -1.9527 0.8130
H -0.7777 3.3806 -1.0957
C 1.2143 -1.5020 -0.9493
H 0.5387 2.9420 -2.1927
H 1.0262 0.2811 1.5526
H -2.4920 -0.0726 0.2385
H 1.5072 -1.6513 -1.9811
C 0.5986 -0.7136 1.7054
C -0.5204 2.8037 -1.9841
H 2.5789 -1.5127 2.0343
C 1.6686 -1.7762 1.4935
O -1.9563 0.8834 -1.9843
C -1.4252 1.3655 1.2913
H 0.9790 1.0935 -0.8807
N 0.1184 0.6343 -1.1207
C -1.7675 -0.0384 1.0523
H -2.2482 -0.4091 1.9578
C -0.0674 -0.7510 -0.7213
H -1.1134 3.1595 -2.8201
H 2.8850 -2.5102 -0.2096
H 0.2319 -0.7399 2.7329
H 1.3348 -2.7310 1.9119
N -1.1469 2.4695 1.4953
C 1.9842 -1.9625 0.0391
H -0.8420 -1.1359 -1.3862
C -0.8654 1.3626 -1.7192

Structure: CC(=O)N[C@H]1C=CCC[C@H]1CC#N

27
C10H14N2O
C 2.0751 -1.5717 -1.3620
H 1.6182 -1.9499 0.7074
H 0.6988 -0.1821 2.3547
H -0.8376 -1.1062 0.6286
C 2.1968 1.2219 1.9736
N -1.3997 0.6070 -0.3150
H -1.3500 -1.4445 -1.9491
C -2.3188 0.9015 0.6454
H 2.6207 -2.5150 -1.4152
H -3.5392 2.5613 1.1601
C 0.9443 0.0209 0.2142
N 3.2228 1.7028 2.2040
C -0.3984 -1.2674 -1.4619
H -4.2388 1.4851 -0.0447
C -0.4463 -0.4819 -0.1798
H 0.1314 1.3506 1.7291
H -2.9666 2.6183 -0.5228
H 1.2215 0.8177 -0.4840
C 0.9170 0.6034 1.6298
H 2.9243 -0.7965 0.4669
C 1.9533 -1.1139 0.0856
C 0.7282 -1.7368 -2.0004
H 2.6640 -0.8503 -1.9362
C -3.3183 1.9697 0.2771
O -2.3419 0.3306 1.7222
H 0.6768 -2.2757 -2.9385
H -1.4376 1.1010 -1.1891

Structure: CC(=O)N[C@H]1C=CCC[C@@H]1CC#N